**Electron affinities of radicals (calculated, isolated molecules, 298.15 K, from a machine-learned potential, ±1.9 kJ/mol)**

| radical | anion | electron affinity (kJ/mol) |
| --- | --- | --- |
| Cc1nccc([O])n1 | Cc1nccc([O-])n1 | 324 |